Distorted molecules: calculated forces (kcal/mol/Å, ±0.2) and positions (Å); atoms in the order of the SMILES, hydrogens last

**C=C(CO/C=C\c1ccccc1)N(C)C**

Energy above the relaxed shape: 45.9 kcal/mol

Forces:
C1 91.0 -85.7 48.3
C2 -32.9 101.3 -80.9
C3 104.2 -22.9 29.6
O4 -11.9 6.4 52.6
C5 -11.0 -2.6 -90.2
C6 6.9 -6.2 2.3
C7 50.2 -70.6 38.2
C8 52.8 -16.3 67.7
C9 -1.5 -32.7 -80.0
C10 0.6 45.8 89.8
C11 -17.3 -12.0 -66.2
C12 -14.6 5.8 -20.5
N13 -37.9 -83.9 58.8
C14 -24.7 37.9 73.9
C15 71.8 -13.7 -101.9
H16 -45.3 2.3 -4.9
H17 0.5 12.5 -0.4
H18 -49.7 0.7 -24.1
H19 -22.1 25.3 3.0
H20 0.6 -3.8 14.0
H21 -8.3 12.9 -1.4
H22 -21.0 21.5 3.2
H23 0.3 -1.0 7.7
H24 -24.7 16.3 -29.0
H25 -8.9 18.3 10.4
H26 0.7 8.6 15.3
H27 28.1 -6.2 -12.7
H28 0.5 23.9 -17.8
H29 6.3 -25.8 -43.1
H30 -5.9 23.8 45.6
H31 -5.1 7.7 0.2
H32 -71.7 12.4 12.6

Positions:
C1 0.891 -1.252 3.248
C2 0.241 -0.300 2.699
C3 0.937 0.878 2.037
O4 1.055 0.873 0.599
C5 1.791 -0.150 0.156
C6 1.700 -0.439 -1.187
C7 0.860 0.196 -2.305
C8 0.858 -0.478 -3.561
C9 0.111 0.027 -4.544
C10 -0.682 1.094 -4.389
C11 -0.685 1.740 -3.090
C12 0.093 1.298 -2.056
N13 -1.110 -0.158 2.529
C14 -1.864 -1.398 2.890
C15 -1.690 0.414 1.405
H16 2.033 -1.206 3.346
H17 0.460 -2.192 3.600
H18 2.052 0.863 2.490
H19 0.585 1.822 2.333
H20 2.522 -0.636 0.766
H21 2.347 -1.283 -1.480
H22 1.551 -1.349 -3.702
H23 0.150 -0.425 -5.540
H24 -1.239 1.475 -5.173
H25 -1.344 2.566 -3.023
H26 0.084 1.764 -1.110
H27 -2.971 -1.186 2.927
H28 -1.651 -1.760 3.943
H29 -1.608 -2.270 2.378
H30 -1.556 -0.232 0.395
H31 -1.200 1.344 1.153
H32 -2.683 0.543 1.531

Bond to hydrogen, length, relaxed length, force on H away from its neighbour:
C1–H16 1.147 1.079 -45.4
C1–H17 1.092 1.078 -11.1
C3–H18 1.204 1.090 -55.1
C3–H19 1.050 1.088 31.0
C5–H20 1.069 1.083 10.1
C6–H21 1.103 1.083 -14.4
C8–H22 1.122 1.083 -30.1
C9–H23 1.094 1.082 -6.6
C10–H24 1.034 1.081 41.3
C11–H25 1.059 1.081 20.5
C12–H26 1.055 1.078 17.5
C14–H27 1.128 1.087 -29.2
C14–H28 1.134 1.088 -24.1
C14–H29 1.043 1.097 44.3
C15–H30 1.206 1.095 -51.6
C15–H31 1.081 1.084 4.3
C15–H32 1.009 1.088 73.7

**Cc1ccc(N(C(=O)O)[S@](C)=O)cc1**

Energy above the relaxed shape: 17.7 kcal/mol

Forces:
C1 -16.9 7.0 4.8
C2 13.6 -23.3 60.4
C3 15.4 34.3 -53.1
C4 9.3 24.6 -17.2
C5 -8.8 -28.6 35.1
N6 -35.8 -32.7 -11.5
C7 111.0 4.4 24.0
O8 -88.2 1.0 -23.0
O9 14.8 -26.0 -2.6
S10 -34.5 81.6 -3.6
C11 10.4 -24.9 -9.1
O12 45.7 -56.7 13.2
C13 71.9 40.9 -45.2
C14 -41.3 0.0 -18.6
H15 5.9 -14.0 -3.7
H16 -6.3 1.3 -11.7
H17 4.9 3.7 1.7
H18 -18.6 -20.4 21.0
H19 2.8 -4.2 3.9
H20 -24.7 28.9 3.0
H21 14.7 14.0 7.9
H22 -6.5 11.7 2.3
H23 -16.3 -6.2 -2.7
H24 -21.9 -22.3 29.2
H25 -0.2 5.9 -4.3

Positions:
C1 -3.864 -0.065 -0.531
C2 -2.381 -0.076 -0.518
C3 -1.690 -0.877 0.463
C4 -0.302 -0.869 0.494
C5 0.421 -0.018 -0.407
N6 1.863 0.038 -0.354
C7 2.596 -1.101 -0.482
O8 3.822 -1.146 -0.106
O9 2.006 -2.126 -1.079
S10 2.641 1.368 0.327
C11 2.327 1.015 2.053
O12 1.704 2.560 0.015
C13 -0.289 0.773 -1.262
C14 -1.637 0.774 -1.287
H15 -4.276 0.957 -0.398
H16 -4.217 -0.469 -1.465
H17 -4.300 -0.710 0.236
H18 -2.227 -1.475 1.126
H19 0.239 -1.464 1.207
H20 2.706 -2.842 -1.120
H21 2.689 1.829 2.634
H22 2.850 0.066 2.273
H23 1.272 0.966 2.220
H24 0.297 1.437 -1.987
H25 -2.163 1.401 -1.984

Bond to hydrogen, length, relaxed length, force on H away from its neighbour:
C1–H15 1.110 1.090 -15.5
C1–H16 1.077 1.090 11.7
C1–H17 1.093 1.088 -2.9
C3–H18 1.042 1.083 34.7
C4–H19 1.075 1.082 6.3
O9–H20 1.002 0.964 -38.0
C11–H21 1.064 1.087 20.0
C11–H22 1.106 1.088 -12.7
C11–H23 1.069 1.089 15.9
C13–H24 1.145 1.080 -42.6
C14–H25 1.075 1.081 6.3

**FC(F)CC=C=COC(F)(F)F**

Energy above the relaxed shape: 6.0 kcal/mol

Forces:
F1 -32.0 -31.2 63.1
C2 13.7 14.2 -44.1
F3 12.2 7.3 -2.4
C4 3.6 4.0 -9.1
C5 -2.8 1.0 -0.6
C6 0.3 0.2 0.3
C7 0.4 -0.1 0.5
O8 -0.2 -0.3 -0.3
C9 -0.4 0.9 0.0
F10 0.0 -0.4 -0.2
F11 -0.1 -0.2 0.0
F12 0.3 -0.2 0.2
H13 3.6 4.4 -7.5
H14 0.4 0.1 -0.1
H15 0.4 -0.1 0.4
H16 0.5 0.1 0.1
H17 -0.1 0.1 -0.3

Positions:
F1 0.134 1.177 -3.516
C2 -0.492 0.576 -2.301
F3 -1.683 0.043 -2.688
C4 0.400 -0.509 -1.753
C5 -0.217 -1.151 -0.543
C6 0.298 -1.067 0.656
C7 0.842 -0.994 1.839
O8 0.629 0.003 2.788
C9 -0.158 1.047 2.453
F10 -0.182 1.869 3.483
F11 0.304 1.714 1.393
F12 -1.407 0.679 2.176
H13 -0.699 1.376 -1.593
H14 1.363 -0.069 -1.504
H15 0.542 -1.242 -2.548
H16 -1.153 -1.680 -0.684
H17 1.535 -1.721 2.228

Bond to hydrogen, length, relaxed length, force on H away from its neighbour:
C2–H13 1.088 1.088 -2.3
C4–H14 1.088 1.088 0.4
C4–H15 1.091 1.091 -0.2
C5–H16 1.084 1.084 -0.5
C7–H17 1.077 1.077 -0.2